# Computed conformers of C[S@](=O)C(=O)C(=O)C=O (isolated molecules, atoms numbered as in the SMILES, hydrogens last, ±0.4 kJ/mol)

conformer	shape	energy above the lowest (kJ/mol)
1	C1-S2-C4-O5 -66°; S2-C4-C6-O7 107°; C4-C6-C8-O9 -14°	0.0
2	C1-S2-C4-O5 -57°; S2-C4-C6-O7 -119°; C4-C6-C8-O9 15°	2.6